Computed electron affinities of radicals (isolated molecules, 298.15 K, ±0.5 kcal/mol)

| radical | anion | electron affinity (kcal/mol) |
| --- | --- | --- |
| NCNS(=O)(=O)[CH]C=O | NCNS(=O)(=O)[CH-]C=O | 73.0 |
| NC[N]S(=O)(=O)CC=O | NC[N-]S(=O)(=O)CC=O | 80.4 |